Geometry (computed, isolated molecules, Å, at the energy minimum)

CCO[C@]12CCC[C@@H](C(F)F)[C@@H]1SCN2C#N, C11H16F2N2OS:

Rotational constants (GHz): 0.653, 0.315, 0.286

33
CCO[C@]12CCC[C@@H](C(F)F)[C@@H]1SCN2C#N C11H16F2N2OS
H 0.6300 1.3633 -1.6800
C -1.1048 -2.7072 1.8162
F -2.8109 3.1657 -0.7264
H -1.5260 -3.2534 0.9747
C 2.4689 -1.7390 -0.7550
C -1.9233 2.4094 -1.4247
H -1.8384 0.8779 0.0144
C 0.5542 -1.6453 -2.2104
H 2.1720 1.1978 0.1005
O -0.3585 -0.9812 0.3914
C 0.5153 1.5255 1.4681
H -0.8164 -3.4202 2.5867
C -0.1107 0.7005 -1.2329
H 0.8674 -2.5573 0.9631
H -2.4808 1.8409 -2.1693
H -0.1207 0.9134 2.1099
H 0.5291 -1.3687 2.2262
F -1.1067 3.2726 -2.0914
C 0.6283 -0.2220 -0.2691
N 1.4105 -1.0468 -1.1841
C -0.3627 2.3809 0.5524
H 1.1394 -1.8402 -3.1043
C 0.0957 -1.9052 1.3781
H 0.2624 3.0995 0.0175
N 3.4154 -2.3137 -0.3998
C -1.1280 1.5416 -0.4803
H -1.8730 -2.0502 2.2198
H 2.0432 -0.0233 1.3546
S -0.7384 -0.3968 -2.5443
H 0.0796 -2.5606 -1.8572
H 1.0972 2.1756 2.1209
C 1.4619 0.6120 0.6862
H -1.0712 2.9546 1.1482

CCO[C@]12CCC[C@H](C(F)F)C[C@@H]1CCN2, C12H21F2NO:

Rotational constants (GHz): 0.720, 0.413, 0.380

37
CCO[C@]12CCC[C@H](C(F)F)C[C@@H]1CCN2 C12H21F2NO
H -2.7353 -2.1420 2.0324
C -2.1657 -0.0435 1.6265
H 3.3890 -2.2040 1.5784
C 1.5585 -1.7066 0.5745
C -0.4077 -1.0543 -1.5458
H -3.2376 0.1464 1.5912
H -1.7592 0.5322 2.4574
C -1.4893 0.3615 0.3006
C -0.7936 1.7125 0.4113
H -1.3996 -1.1116 -2.0037
C -1.8582 -1.5455 1.7913
H -0.2512 3.2439 -0.9962
H -2.0005 -2.3147 -0.1064
H 1.0490 -2.6462 0.7903
H -1.1274 -1.6952 2.5846
H 1.4218 0.0340 -1.8531
C 2.6364 -1.4167 1.5916
H -1.2588 1.4184 -2.3468
H -1.5628 2.4535 0.6352
H -2.2529 0.4111 -0.4801
H 2.2084 -1.3606 2.5907
F 2.2301 2.6864 -1.5043
C -0.6036 -0.8502 -0.0518
H 1.9897 -1.7740 -0.4298
C 1.4862 2.2642 -0.4402
C 0.0209 2.2028 -0.8069
H 3.1280 -0.4688 1.3765
H 0.4705 -0.2147 -3.2892
H 0.0700 -2.0221 -1.7103
C 0.3980 0.0407 -2.2306
F 1.6714 3.1891 0.5464
O 0.6235 -0.6357 0.6318
C -0.1883 1.4516 -2.1283
H -0.1447 1.6843 1.2867
H 1.8953 1.3205 -0.0880
H 0.2632 2.0593 -2.9121
N -1.2735 -2.0059 0.5263

CCO[C@]12CCC[C@@H](C(F)F)C[C@H]1CCN2, C12H21F2NO:

Rotational constants (GHz): 0.837, 0.321, 0.280

37
CCO[C@]12CCC[C@@H](C(F)F)C[C@H]1CCN2 C12H21F2NO
C -2.6914 -1.1778 -0.6518
C 0.9267 0.8729 1.9951
H -0.9856 0.2705 2.7584
F 0.8384 0.4560 4.3237
H 2.5632 2.0487 1.2589
H -2.9800 -0.0153 1.1240
H -0.5912 2.0057 -0.6308
H 0.5840 -3.3572 -2.6087
H 0.9922 2.8073 1.0751
C -0.8902 -0.4603 0.7745
C 1.4742 1.3816 -0.4598
C 0.6344 -1.2129 -2.4990
H 2.2640 1.6045 3.5582
F 0.4978 2.5067 3.6524
C 1.2116 1.3751 3.3904
H 2.0068 2.1130 -1.0699
C 1.5213 1.8546 0.9883
O 0.2332 -1.2146 -1.1443
H -1.8924 -0.2092 -2.3248
C 0.0604 1.2184 -1.0112
H 2.1431 -2.6899 -2.1211
H -3.7484 -1.0834 -0.8932
H -1.0854 1.5425 1.5645
H 2.0149 0.4369 -0.5557
H -2.3576 -2.1889 -0.9108
C 1.2886 -2.5457 -2.7798
H 1.3386 -0.3977 -2.6944
C -0.6057 -0.1188 -0.7124
H 0.0688 1.3429 -2.0965
C -2.3748 -0.8639 0.8012
H 1.4629 -0.0789 1.9158
N -1.9182 -0.1355 -1.3176
C -0.5703 0.6103 1.8077
H -0.2261 -1.0720 -3.1631
H -2.5618 -1.6975 1.4754
H -0.2789 -1.3368 0.9936
H 1.6331 -2.5913 -3.8121

CCO[C@]12CCC[C@@H](C(F)F)C[C@@H]1CCN2, C12H21F2NO:

Rotational constants (GHz): 0.783, 0.351, 0.313

37
CCO[C@]12CCC[C@@H](C(F)F)C[C@@H]1CCN2 C12H21F2NO
N 0.4932 2.2845 0.8559
H -0.1609 2.7854 -2.1624
C -1.0568 0.5320 1.5207
H -0.6956 0.7089 2.5358
H -1.4742 1.3708 -0.8818
C -0.4447 1.0068 -0.9255
H 2.1694 2.6073 -0.3494
O 1.1424 0.0552 0.5339
H 1.2222 -0.6384 2.4820
C -1.3600 -2.5519 -2.0415
H -0.6058 -2.7089 -2.8133
H 0.6078 -0.4917 -2.0318
C 1.8308 -0.0698 1.7712
H -2.6229 -2.2424 0.1304
C 0.4350 2.1018 -1.5596
H -0.7433 -1.5907 1.6794
H -0.3004 2.8476 1.1316
H -2.3438 -1.0459 2.1276
H -2.7733 -0.5715 -0.3615
H 3.6795 -0.9439 2.4221
F -1.6253 -3.7625 -1.4745
H -0.1069 -2.0067 -0.4672
C -0.4185 -0.2962 -1.7177
C -2.0653 -1.3122 0.0175
H 0.9814 3.9009 -0.3956
H -1.0032 -0.1351 -2.6275
C 0.0330 0.9409 0.5369
F -2.5089 -2.1587 -2.6649
C 3.1267 -0.7935 1.4955
C -0.9431 -1.5462 -0.9973
H 2.9343 -1.7669 1.0468
H -1.9005 1.2111 1.3668
C -1.5457 -0.9051 1.3963
C 1.1018 2.8202 -0.3677
H 3.7464 -0.2160 0.8115
H 1.1856 1.6594 -2.2137
H 2.0097 0.9210 2.1909

CCO[C@]12CCC[C@H](/C=C\[C@H]3CCCCN3)C[C@@H]1CCC2, C19H33NO:

Rotational constants (GHz): 0.617, 0.143, 0.139

54
CCO[C@]12CCC[C@H](/C=C\[C@H]3CCCCN3)C[C@@H]1CCC2 C19H33NO
C 0.4688 -0.5937 1.6691
H 1.3494 2.7415 -2.6250
H 0.6936 0.4830 -0.1968
H 0.9641 1.8481 -4.0874
H -2.3664 -1.4065 -1.2182
C -2.4732 0.3985 3.8644
C -0.7205 0.2194 2.1480
H -1.4606 -0.0708 -1.8850
C -3.5550 -2.0188 1.4222
H -3.0241 -3.9530 2.1828
N 1.8505 0.7369 -2.5730
C -0.3192 -1.3712 -0.6202
H -2.7772 -3.7651 0.4446
C -2.0867 -0.1088 1.5317
H 3.9812 -1.0512 -0.9980
C -2.2085 0.3138 0.0694
C -1.6219 -0.6460 -0.9707
H 0.3365 -1.6361 1.9727
H -0.7072 -0.8755 4.0127
C 1.7266 1.9851 -3.3202
C 2.9019 0.8015 -1.5494
H 4.9672 1.3630 -1.2890
H -4.0655 0.4081 2.3312
H -2.6595 1.2303 4.5417
H -0.5407 -2.2668 -0.0370
H 3.8196 3.3762 -2.1460
H 2.8772 3.4411 -4.4231
H -3.9474 -1.5747 0.5022
C -3.0171 0.6762 2.4583
C 2.0872 -1.1105 -0.1238
H 0.1294 -1.6997 -1.5589
H -4.4146 -3.9615 1.0889
H -3.2592 0.4885 -0.1781
H 3.3597 1.7712 -4.6994
H 5.0613 2.8898 -3.2866
H 4.6265 0.5019 -2.7852
H 2.2922 -2.0866 0.3088
C -3.4373 -3.5177 1.2745
H -4.2493 -1.7707 2.2319
C 3.0381 -0.5322 -0.8625
H -1.7231 1.2890 -0.0147
C 4.1060 2.5917 -2.8533
H -0.5377 1.2694 1.8929
O -2.2635 -1.5170 1.7064
H 2.5611 1.5490 -0.8215
H -0.3379 0.8305 4.2057
H -2.9234 1.7354 2.2084
C 0.7252 -0.5508 0.1568
C 3.0339 2.4790 -3.9312
H -2.9612 -0.4782 4.2878
C -0.9646 0.1238 3.6624
H 1.3566 -0.2242 2.1907
C 4.2466 1.2719 -2.1049
H 2.0620 -0.0265 -3.2071